Effects of one substituent (calculated, isolated molecules, 298.15 K, from a machine-learned potential, ±3 kJ/mol):

**Bond dissociation enthalpy**

substituent	molecule	product	bond dissociation enthalpy (kJ/mol)
formyl	O=Cc1ccc2nc(C3CC3)[nH]c2c1	O=Cc1[c]c2[nH]c(C3CC3)nc2cc1 + [H]	484
chloro	Clc1ccc2nc(C3CC3)[nH]c2c1	Clc1[c]c2[nH]c(C3CC3)nc2cc1 + [H]	481
methoxy	COc1ccc2nc(C3CC3)[nH]c2c1	COc1[c]c2[nH]c(C3CC3)nc2cc1 + [H]	475
methyl	Cc1ccc2nc(C3CC3)[nH]c2c1	Cc1[c]c2[nH]c(C3CC3)nc2cc1 + [H]	474
trifluoromethyl	FC(F)(F)c1ccc2nc(C3CC3)[nH]c2c1	FC(F)(F)c1[c]c2[nH]c(C3CC3)nc2cc1 + [H]	480
fluoro	Fc1ccc2nc(C3CC3)[nH]c2c1	Fc1[c]c2[nH]c(C3CC3)nc2cc1 + [H]	485
acetoxy	CC(=O)Oc1ccc2nc(C3CC3)[nH]c2c1	CC(=O)Oc1[c]c2[nH]c(C3CC3)nc2cc1 + [H]	476
aminomethyl	NCc1ccc2nc(C3CC3)[nH]c2c1	NCc1[c]c2[nH]c(C3CC3)nc2cc1 + [H]	474

**Deprotonation enthalpy**

substituent	molecule	product	deprotonation enthalpy (kJ/mol)
methylsulfonyl	CS(=O)(=O)COC(=O)c1cccc(C=O)c1	CS(=O)(=O)[CH-]OC(=O)c1cccc(C=O)c1	1486
formyl	O=CCOC(=O)c1cccc(C=O)c1	O=C[CH-]OC(=O)c1cccc(C=O)c1	1457
acetyl	CC(=O)COC(=O)c1cccc(C=O)c1	CC(=O)[CH-]OC(=O)c1cccc(C=O)c1	1471
nitro	O=Cc1cccc(C(=O)OC[N+](=O)[O-])c1	O=Cc1cccc(C(=O)O[CH-][N+](=O)[O-])c1	1448
carbamoyl	NC(=O)COC(=O)c1cccc(C=O)c1	NC(=O)[CH-]OC(=O)c1cccc(C=O)c1	1510
carboxy	O=Cc1cccc(C(=O)OCC(=O)O)c1	O=Cc1cccc(C(=O)O[CH-]C(=O)O)c1	1490
cyano	N#CCOC(=O)c1cccc(C=O)c1	N#C[CH-]OC(=O)c1cccc(C=O)c1	1490
methoxycarbonyl	COC(=O)COC(=O)c1cccc(C=O)c1	COC(=O)[CH-]OC(=O)c1cccc(C=O)c1	1496

**Proton affinity**

substituent	molecule	product	proton affinity (kJ/mol)
nitro	CC(=O)Nc1ccc2ccc([N+](=O)[O-])nc2c1	CC(=O)Nc1ccc2ccc([N+](=O)[O-])[nH+]c2c1	928
carboxy	CC(=O)Nc1ccc2ccc(C(=O)O)nc2c1	CC(=O)Nc1ccc2ccc(C(=O)O)[nH+]c2c1	961
methoxycarbonyl	COC(=O)c1ccc2ccc(NC(C)=O)cc2n1	COC(=O)c1ccc2ccc(NC(C)=O)cc2[nH+]1	989
methylsulfonyl	CC(=O)Nc1ccc2ccc(S(C)(=O)=O)nc2c1	CC(=O)Nc1ccc2ccc(S(C)(=O)=O)[nH+]c2c1	950
H	CC(=O)Nc1ccc2cccnc2c1	CC(=O)Nc1ccc2ccc[nH+]c2c1	978
chloro	CC(=O)Nc1ccc2ccc(Cl)nc2c1	CC(=O)Nc1ccc2ccc(Cl)[nH+]c2c1	952
hydroxy	CC(=O)Nc1ccc2ccc(O)nc2c1	CC(=O)Nc1ccc2ccc(O)[nH+]c2c1	959
methyl	CC(=O)Nc1ccc2ccc(C)nc2c1	CC(=O)Nc1ccc2ccc(C)[nH+]c2c1	991